# Effects of one substituent (computed, gas phase, 298.15 K, ±1.8 kJ/mol)

## Bond dissociation enthalpy

substituent	molecule	product	bond dissociation enthalpy (kJ/mol)
phenoxy	C#CCC=C=COc1ccccc1	C#C[CH]C=C=COc1ccccc1 + [H]	330
methyl	C#CCC=C=CC	C#C[CH]C=C=CC + [H]	331
H	C#CCC=C=C	C#C[CH]C=C=C + [H]	332
difluoromethyl	C#CCC=C=CC(F)F	C#C[CH]C=C=CC(F)F + [H]	334
cyano	C#CCC=C=CC#N	C#C[CH]C=C=CC#N + [H]	335

substituent	molecule	product	bond dissociation enthalpy (kJ/mol)
amino	C=CCCCN	[CH2]C=C + [CH2]CN	313
carboxy	C=CCCCC(=O)O	[CH2]C=C + [CH2]CC(=O)O	315
fluoro	C=CCCCF	[CH2]C=C + [CH2]CF	317
acetamido	C=CCCCNC(C)=O	[CH2]C=C + [CH2]CNC(C)=O	318
acetoxy	C=CCCCOC(C)=O	[CH2]C=C + [CH2]COC(C)=O	318

## Loss of hydrogen from the alcohol

substituent	molecule	product	reaction enthalpy (kJ/mol)
isopropyl	Cc1ccc(CC(CO)C(C)C)cc1	Cc1ccc(CC(C=O)C(C)C)cc1 + [H][H]	68
cyclobutyl	Cc1ccc(CC(CO)C2CCC2)cc1	Cc1ccc(CC(C=O)C2CCC2)cc1 + [H][H]	73
allyl	C=CCC(CO)Cc1ccc(C)cc1	C=CCC(C=O)Cc1ccc(C)cc1 + [H][H]	76
aminomethyl	Cc1ccc(CC(CN)CO)cc1	Cc1ccc(CC(C=O)CN)cc1 + [H][H]	79
ethynyl	C#CC(CO)Cc1ccc(C)cc1	C#CC(C=O)Cc1ccc(C)cc1 + [H][H]	84